**Effects of one substituent, calculated (isolated molecules, 298.15 K, machine-learned potential, ±1.9 kJ/mol)**

**Bond dissociation enthalpy**

substituent: molecule, product, bond dissociation enthalpy (kJ/mol)
- methoxy: COCC(C)(O)O, COCC(C)([O])O + [H], 445
- H: CC(C)(O)O, CC(C)([O])O + [H], 448
- 2-hydroxyethyl: CC(O)(O)CCCO, CC([O])(O)CCCO + [H], 448
- 4-methylphenyl: Cc1ccc(CC(C)(O)O)cc1, Cc1ccc(CC(C)([O])O)cc1 + [H], 449
- cyclopropyl: CC(O)(O)CC1CC1, CC([O])(O)CC1CC1 + [H], 449
- acetyl: CC(=O)CC(C)(O)O, CC(=O)CC(C)([O])O + [H], 455
- methoxycarbonyl: COC(=O)CC(C)(O)O, COC(=O)CC(C)([O])O + [H], 456

- carboxy: CCC(C)CCC(=O)O, [CH2]C(CC)CCC(=O)O + [H], 421
- acetamido: CCC(C)CCNC(C)=O, [CH2]C(CC)CCNC(C)=O + [H], 422
- methylsulfonyl: CCC(C)CCS(C)(=O)=O, [CH2]C(CC)CCS(C)(=O)=O + [H], 423
- fluoro: CCC(C)CCF, [CH2]C(CC)CCF + [H], 423
- methoxycarbonyl: CCC(C)CCC(=O)OC, [CH2]C(CC)CCC(=O)OC + [H], 423
- formyl: CCC(C)CCC=O, [CH2]C(CC)CCC=O + [H], 423
- benzyl: CCC(C)CCCc1ccccc1, [CH2]C(CC)CCCc1ccccc1 + [H], 423
- amino: CCC(C)CCN, [CH2]C(CC)CCN + [H], 423
- methoxy: CCC(C)CCOC, [CH2]C(CC)CCOC + [H], 423
- trifluoromethyl: CCC(C)CCC(F)(F)F, [CH2]C(CC)CCC(F)(F)F + [H], 423
- tert-butyl: CCC(C)CCC(C)(C)C, [CH2]C(CC)CCC(C)(C)C + [H], 423
- hydroxymethyl: CCC(C)CCCO, [CH2]C(CC)CCCO + [H], 423
- methyl: CCCC(C)CC, [CH2]C(CC)CCC + [H], 423
- ethyl: CCCCC(C)CC, [CH2]C(CC)CCCC + [H], 423
- H: CCC(C)CC, [CH2]C(CC)CC + [H], 423
- bromo: CCC(C)CCBr, [CH2]C(CC)CCBr + [H], 424
- acetyl: CCC(C)CCC(C)=O, [CH2]C(CC)CCC(C)=O + [H], 424
- aminomethyl: CCC(C)CCCN, [CH2]C(CC)CCCN + [H], 424
- ethynyl: C#CCCC(C)CC, C#CCCC([CH2])CC + [H], 425
- acetoxy: CCC(C)CCOC(C)=O, [CH2]C(CC)CCOC(C)=O + [H], 425

**Loss of water**

substituent: molecule, product, reaction enthalpy (kJ/mol)
- 2-furyl: OC(Cc1ccncc1)c1ccco1, C(=Cc1ccco1)c1ccncc1 + O, 17
- cyano: N#CC(O)Cc1ccncc1, N#CC=Cc1ccncc1 + O, 21
- 4-cyanophenyl: N#Cc1ccc(C(O)Cc2ccncc2)cc1, N#Cc1ccc(C=Cc2ccncc2)cc1 + O, 26
- dimethylphosphino: CP(C)C(O)Cc1ccncc1, CP(C)C=Cc1ccncc1 + O, 27
- H: OCCc1ccncc1, C=Cc1ccncc1 + O, 32
- amino: NC(O)Cc1ccncc1, NC=Cc1ccncc1 + O, 38
- methoxy: COC(O)Cc1ccncc1, COC=Cc1ccncc1 + O, 56
- acetoxy: CC(=O)OC(O)Cc1ccncc1, CC(=O)OC=Cc1ccncc1 + O, 71